Electron affinities of radicals (computed, gas phase, 298.15 K, ±0.5 kcal/mol):

radical	anion	electron affinity (kcal/mol)
[C]#CC(O)C(=O)OCNC(C)=O	[C-]#CC(O)C(=O)OCNC(C)=O	89.8
C#C[C](O)C(=O)OCNC(C)=O	C#C[C-](O)C(=O)OCNC(C)=O	47.7
C#CC([O])C(=O)OCNC(C)=O	C#CC([O-])C(=O)OCNC(C)=O	66.7
C#CC(O)C(=O)OC[N]C(C)=O	C#CC(O)C(=O)OC[N-]C(C)=O	77.3
C#CC(O)C(=O)OCNC([CH2])=O	C#CC(O)C(=O)OCNC([CH2-])=O	48.0
[NH]CC(Cl)OC(F)(F)F	[NH-]CC(Cl)OC(F)(F)F	37.1
[CH2]S(=O)(=O)c1ccc(C(=O)O)[nH]1	[CH2-]S(=O)(=O)c1ccc(C(=O)O)[nH]1	62.1
CS(=O)(=O)c1ccc(C([O])=O)[nH]1	CS(=O)(=O)c1ccc(C(=O)[O-])[nH]1	97.3
CS(=O)(=O)C1=CC=C(C(=O)O)[N]1	CS(=O)(=O)c1ccc(C(=O)O)[n-]1	93.8
[O]CCOc1cccc(Br)c1	[O-]CCOc1cccc(Br)c1	57.5
[NH]C1CCN(Cl)C1	[NH-]C1CCN(Cl)C1	28.7
[CH2]C(=O)Oc1cccc2cc(CN)[nH]c12	[CH2-]C(=O)Oc1cccc2cc(CN)[nH]c12	55.5
CC(=O)Oc1cccc2c1[N]C(CN)=C2	CC(=O)Oc1cccc2cc(CN)[n-]c12	64.9
N#C[CH]N(C=O)Cc1ccncc1	N#C[CH-]N(C=O)Cc1ccncc1	48.7